Calculated positions (Å) and forces (eV/Å, ±0.009), one bond to hydrogen stretched or pressed. Atoms in the order of the SMILES, hydrogens last

molecule	bond	relaxed length (Å)	length (Å)	force on H, away from its neighbour (eV/Å)	energy above the relaxed shape (eV)
ClCc1cccc(-c2ccco2)c1	C9–H19	1.075	1.291	-4.365	0.574
Cc1ccc(-c2ccc([N+](=O)[O-])cc2)cc1	C8–H23	1.079	1.294	-4.322	0.571
CCC=C=COC(F)(F)F	C5–H17	1.079	1.402	-4.798	1.049
CS(=O)(=O)[C@@H]1N[C@H]1[C@H]1CO1	N6–H15	1.017	1.321	-5.057	1.061

ClCc1cccc(-c2ccco2)c1

22
positions, forces
Cl 3.338 2.468 -1.366 0.005 -0.004 0.002
C 2.938 0.726 -1.559 -0.009 -0.004 0.001
C 1.470 0.490 -1.417 -0.013 -0.009 0.026
C 0.622 0.649 -2.510 -0.021 0.001 -0.014
C -0.745 0.441 -2.365 0.017 -0.004 0.029
C -1.270 0.075 -1.133 -0.019 0.003 -0.049
C -0.431 -0.087 -0.028 0.004 -0.010 -0.003
C -0.979 -0.472 1.264 -0.075 0.055 -0.182
C -2.246 -0.682 1.721 -3.395 0.305 -2.102
C -2.128 -1.035 3.100 -0.187 -0.018 0.003
C -0.803 -1.013 3.380 0.002 0.006 -0.001
O -0.087 -0.672 2.277 -0.036 -0.003 0.001
C 0.940 0.124 -0.184 0.042 0.009 0.023
H 3.299 0.442 -2.542 0.001 0.004 -0.002
H 3.502 0.198 -0.796 0.006 0.006 -0.003
H 1.030 0.939 -3.469 0.005 0.002 -0.008
H -1.402 0.561 -3.214 -0.006 0.001 -0.005
H -2.334 -0.093 -1.032 0.018 0.005 0.008
H -3.334 -0.577 1.034 3.682 -0.348 2.318
H -2.921 -1.271 3.786 0.012 0.002 -0.002
H -0.231 -1.203 4.269 -0.019 0.001 -0.014
H 1.596 0.005 0.669 -0.015 0.002 -0.026

Cc1ccc(-c2ccc([N+](=O)[O-])cc2)cc1

27
positions, forces
C 1.407 0.692 4.603 0.009 0.020 0.007
C 0.956 0.472 3.188 -0.008 -0.004 0.000
C 0.060 1.344 2.573 0.006 -0.008 -0.007
C -0.339 1.152 1.256 -0.022 0.031 0.007
C 0.148 0.077 0.513 0.016 -0.025 -0.048
C -0.274 -0.132 -0.888 -0.040 0.008 0.026
C 0.635 -0.598 -1.843 0.152 -0.072 -0.124
C 0.250 -0.800 -3.160 2.563 -1.253 -2.622
C -1.062 -0.525 -3.515 0.143 -0.075 -0.196
N -1.480 -0.731 -4.905 0.088 -0.027 -0.042
O -0.640 -1.140 -5.695 -0.079 0.005 -0.050
O -2.641 -0.481 -5.191 -0.045 0.009 -0.002
C -1.991 -0.060 -2.598 0.027 -0.005 0.055
C -1.589 0.132 -1.285 -0.012 0.015 -0.005
C 1.046 -0.801 1.127 -0.005 0.018 0.021
C 1.439 -0.605 2.444 -0.009 0.004 -0.020
H 2.385 1.177 4.625 -0.010 -0.003 0.001
H 1.496 -0.251 5.138 0.000 -0.010 0.002
H 0.708 1.328 5.143 0.005 -0.002 -0.002
H -0.326 2.189 3.128 -0.002 0.005 0.005
H -1.020 1.857 0.797 0.010 -0.014 0.004
H 1.661 -0.785 -1.558 0.003 0.006 0.019
H 1.082 -1.220 -4.058 -2.811 1.402 2.969
H -3.004 0.132 -2.916 0.008 -0.002 -0.005
H -2.308 0.471 -0.554 -0.002 -0.003 0.004
H 1.417 -1.657 0.581 0.003 -0.010 -0.008
H 2.124 -1.305 2.903 0.009 -0.009 0.014

CCC=C=COC(F)(F)F

17
positions, forces
C 2.148 -0.965 0.104 -0.006 -0.003 0.005
C 2.399 0.501 -0.201 -0.008 -0.001 -0.031
C 1.148 1.298 -0.445 0.095 0.016 -0.019
C -0.063 0.805 -0.418 -0.424 -0.211 -0.213
C -1.266 0.302 -0.428 -1.749 -1.483 -3.316
O -2.020 0.272 0.751 0.063 -0.052 -0.383
C -3.208 -0.346 0.650 -0.156 -0.096 -0.123
F -3.795 -0.300 1.828 0.018 0.010 0.017
F -4.009 0.236 -0.248 0.005 -0.011 0.074
F -3.087 -1.625 0.282 -0.010 0.035 0.052
H 1.640 -1.454 -0.727 -0.002 0.005 0.008
H 1.521 -1.075 0.987 0.001 -0.005 -0.005
H 3.087 -1.485 0.283 0.006 -0.003 0.000
H 2.944 0.973 0.620 0.009 0.009 0.018
H 3.040 0.602 -1.080 -0.004 0.006 0.013
H 1.268 2.356 -0.654 0.007 0.007 0.005
H -1.893 -0.217 -1.570 2.154 1.780 3.900

CS(=O)(=O)[C@@H]1N[C@H]1[C@H]1CO1

19
positions, forces
C -0.413 0.194 3.047 -0.012 0.006 0.015
S 0.832 0.029 1.809 -0.019 0.066 0.000
O 1.765 1.103 1.965 0.025 -0.001 -0.006
O 1.283 -1.335 1.809 0.058 -0.058 0.063
C -0.058 0.270 0.310 0.094 -0.191 0.115
N -0.711 -0.885 -0.304 0.709 -3.924 2.307
C 0.519 -0.358 -0.898 0.178 -0.159 0.079
C 0.388 0.344 -2.209 -0.014 -0.033 -0.007
C -0.691 0.012 -3.138 0.017 0.025 0.018
O -0.738 1.201 -2.338 -0.027 0.008 -0.015
H -1.184 -0.552 2.880 -0.003 -0.005 -0.010
H 0.085 0.023 3.999 0.000 -0.001 -0.001
H -0.817 1.202 3.008 0.010 -0.015 -0.006
H -0.577 1.216 0.229 -0.046 -0.017 0.020
H -0.390 -1.963 0.389 -0.972 4.268 -2.552
H 1.422 -0.940 -0.758 0.010 0.055 -0.019
H 1.312 0.754 -2.600 0.006 -0.002 0.005
H -0.555 0.183 -4.197 0.005 0.000 -0.012
H -1.399 -0.748 -2.842 -0.023 -0.022 0.007